# Conformers, calculated (gas phase, atoms numbered as in the SMILES, hydrogens last, from a machine-learned potential, ±0.4 kJ/mol)

## COC(=O)c1c(N)cncc1CCOC[C@](C)(O)NC(C)=O

conformer: shape, energy above the lowest (kJ/mol)
1: C1-O2-C3-O4 7°; O2-C3-C5-C6 -136°; C5-C6-N7-H26 -165°; C10-C11-C12-C13 -99°; C11-C12-C13-O14 -62°; hydrogen bond N7-H···O4 2.11 Å; hydrogen bond O18-H···O4 2.16 Å, 0.00
2: C1-O2-C3-O4 -1°; O2-C3-C5-C6 -37°; C5-C6-N7-H26 32°; C10-C11-C12-C13 -90°; C11-C12-C13-O14 61°; hydrogen bond O18-H···O22 1.94 Å, 7.87
3: C1-O2-C3-O4 0°; O2-C3-C5-C6 -36°; C5-C6-N7-H26 32°; C10-C11-C12-C13 -87°; C11-C12-C13-O14 63°; hydrogen bond O18-H···O22 2.04 Å, 10.15
4: C1-O2-C3-O4 5°; O2-C3-C5-C6 -153°; C5-C6-N7-H26 -25°; C10-C11-C12-C13 -13°; C11-C12-C13-O14 -61°; hydrogen bond N7-H···O4 1.96 Å; hydrogen bond O18-H···O14 2.12 Å, 10.25
5: C1-O2-C3-O4 -1°; O2-C3-C5-C6 -49°; C5-C6-N7-H26 170°; C10-C11-C12-C13 -68°; C11-C12-C13-O14 -63°; hydrogen bond O18-H···O22 1.89 Å; hydrogen bond N19-H···O4 2.10 Å, 12.08

## Sc1cc(-c2ccccc2)c(C2CC2)o1

1: H16-S1-C2-C3 -111°; C3-C4-C5-C6 -141°; C4-C11-C12-C13 -133°, 0.00
2: H16-S1-C2-C3 108°; C3-C4-C5-C6 -138°; C4-C11-C12-C13 -141°, 0.21
3: H16-S1-C2-C3 110°; C3-C4-C5-C6 -35°; C4-C11-C12-C13 -43°, 2.70
4: H16-S1-C2-C3 5°; C3-C4-C5-C6 -35°; C4-C11-C12-C13 -43°, 10.23